# Isomers, computed (gas phase, 298.15 K)

## C9H12N2O (±0.5 kcal/mol)

isomer: ΔH relative to the lowest isomer listed (kcal/mol)
CO[C@H]1N[C@@H]1c1ccc(N)cc1: 50.0
c1cc2c(cn1)OCNCCC2: 30.7
CNC(=O)c1cccc(CN)c1: 9.2
CC(=O)NCc1ccc(N)cc1: 2.7
CCNC(=O)c1cccc(N)c1: 1.8
NC(=O)[C@H](N)Cc1ccccc1: 0.0

## C13H14 (±0.2 kcal/mol)

C#CC/C(C)=C/c1ccc(C)cc1: 0.4
C#CC/C(C)=C\c1ccc(C)cc1: 0.0

## C6H8N4O3 (±0.2 kcal/mol)

CN(C)/C=C\c1noc([N+](=O)[O-])n1: 6.5
CN(C)/C=C/c1noc([N+](=O)[O-])n1: 0.0

## C10H19Cl (±0.2 kcal/mol)

CC(C)[C@@H]1CC[C@H](CCl)CC1: 4.9
CC(C)[C@@H]1CC[C@@H](CCl)CC1: 0.0

## C6H7FS (±0.4 kcal/mol)

CCc1ccc(F)s1: 4.1
CCc1cscc1F: 0.0

## C7H14BrF (±0.4 kcal/mol)

CC(C)CC[C@H](Br)CF: 2.1
CC(C)(C)[C@H](Br)CCF: 0.0

## C10H20O2Si (±0.2 kcal/mol)

CC(C)[C@H](O)/C=C\C(=O)[Si](C)(C)C: 0.9
CC(C)[C@H](O)/C=C/C(=O)[Si](C)(C)C: 0.0

## C10H21OPSi (±0.2 kcal/mol)

C=C(CO/C=C\P(C)C)[Si](C)(C)C: 1.8
C=C(CO/C=C/P(C)C)[Si](C)(C)C: 0.0